Calculated conformers (isolated molecules, atoms numbered as in the SMILES, hydrogens last, from a machine-learned potential, ±0.4 kJ/mol)

**COC(=O)[C@@H](OCCO)[C@]1(P(C)C)SCCC[C@@]1(N)P(C)C**

| conformer | shape | relative energy (kJ/mol) |
| --- | --- | --- |
| 1 | C1-O2-C3-O4 8°; O2-C3-C5-O6 -48°; C3-C5-O6-C7 -71°; C5-O6-C7-C8 -165°; O6-C7-C8-O9 62°; C5 on C10 equatorial; P11 on C10 axial; N19 on C18 axial; P20 on C18 equatorial | 0.0 |
| 2 | C1-O2-C3-O4 -5°; O2-C3-C5-O6 116°; C3-C5-O6-C7 -75°; C5-O6-C7-C8 -107°; O6-C7-C8-O9 61°; hydrogen bond N19-H···O6 2.14 Å; hydrogen bond N19-H···O4 2.29 Å | 8.7 |
| 3 | C1-O2-C3-O4 -7°; O2-C3-C5-O6 -170°; C3-C5-O6-C7 -77°; C5-O6-C7-C8 159°; O6-C7-C8-O9 58°; hydrogen bond N19-H···O6 2.29 Å | 36.4 |
| 4 | C1-O2-C3-O4 -4°; O2-C3-C5-O6 164°; C3-C5-O6-C7 -80°; C5-O6-C7-C8 174°; O6-C7-C8-O9 179° | 56.8 |

**CCOc1cnnc2c1[C@@H](S)CCN2CO[C@H]1SNC[C@H]1O**

| conformer | shape | relative energy (kJ/mol) |
| --- | --- | --- |
| 1 | C1-C2-O3-C4 -180°; C2-O3-C4-C5 0°; C9-C10-S11-H30 -57°; C13-N14-C15-O16 79°; N14-C15-O16-C17 172°; hydrogen bond O22-H···N7 1.92 Å | 0.0 |
| 2 | C1-C2-O3-C4 -76°; C2-O3-C4-C5 -7°; C9-C10-S11-H30 -57°; C13-N14-C15-O16 79°; N14-C15-O16-C17 172°; hydrogen bond O22-H···N7 1.92 Å | 4.0 |
| 3 | C1-C2-O3-C4 80°; C2-O3-C4-C5 1°; C9-C10-S11-H30 -58°; C13-N14-C15-O16 -75°; N14-C15-O16-C17 -72°; hydrogen bond O22-H···O16 1.96 Å | 6.4 |
| 4 | C1-C2-O3-C4 74°; C2-O3-C4-C5 12°; C9-C10-S11-H30 -171°; C13-N14-C15-O16 65°; N14-C15-O16-C17 67°; hydrogen bond O22-H···O16 2.05 Å | 7.9 |
| 5 | C1-C2-O3-C4 75°; C2-O3-C4-C5 10°; C9-C10-S11-H30 -173°; C13-N14-C15-O16 -121°; N14-C15-O16-C17 58°; hydrogen bond O22-H···O16 2.06 Å | 17.7 |